Bonds broken and formed (computed, isolated molecules, 298.15 K, bond dissociation enthalpies in kcal/mol, machine-learned potential, ±0.5 kcal/mol):

NCC(=O)C(=O)O + F -> NCC(=O)F + O=CO; broken C-C in NCC(=O)C(=O)O 80.0, F-H in F 136.3; formed C-F in NCC(=O)F 120.9, C-H in O=CO 98.4; ΔH 216.3 - 219.3 = -3.0 kcal/mol

CC#CCOCBr + O -> CC#CCO + OCBr; broken C-O in CC#CCOCBr 73.1, O-H in O 118.6; formed C-O in CC#CCO 80.6, O-H in OCBr 105.0; ΔH 191.7 - 185.6 = 6.1 kcal/mol